Calculated forces (±0.2 kcal/mol/Å), one bond to hydrogen stretched or pressed. Atoms in the order of the SMILES, hydrogens last

| molecule | bond | relaxed length (Å) | length (Å) | force on H, away from its neighbour (kcal/mol/Å) | energy above the relaxed shape (kcal/mol) |
| --- | --- | --- | --- | --- | --- |
| CC(=O)C/C=N/C[S@](C)=O | C4–H15 | 1.090 | 1.199 | -61.2 | 3.7 |